## Bond lengths and angles (computed, gas phase, atoms numbered as in the SMILES, hydrogens last)

### COCC(=O)CCC(=O)C(C)C

bond	length (Å)
C1-O2	1.410
O2-C3	1.405
C3-C4	1.513
C4=O5	1.211
C4-C6	1.507
C6-C7	1.513
C7-C8	1.516
C8=O9	1.213
C8-C10	1.515
C10-C11	1.532
C10-C12	1.520

angle	value (degrees)
C1-O2-C3	111.4
O2-C3-C4	110.6
C3-C4-O5	119.5
C3-C4-C6	117.8
O5-C4-C6	122.7
C4-C6-C7	111.1
C6-C7-C8	111.9
C7-C8-O9	121.3
C7-C8-C10	116.7
O9-C8-C10	122.0
C8-C10-C11	107.9
C8-C10-C12	111.5
C11-C10-C12	111.2

### COCC(=O)CCC(=O)F

bond	length (Å)
C1-O2	1.412
O2-C3	1.404
C3-C4	1.513
C4=O5	1.210
C4-C6	1.510
C6-C7	1.514
C7-C8	1.497
C8=O9	1.183
C8-F10	1.349

angle	value (degrees)
C1-O2-C3	111.4
O2-C3-C4	110.5
C3-C4-O5	119.8
C3-C4-C6	117.9
O5-C4-C6	122.4
C4-C6-C7	111.3
C6-C7-C8	111.4
C7-C8-O9	128.6
C7-C8-F10	110.9
O9-C8-F10	120.5